# Computed heats of reaction (gas phase, 298.15 K, from a machine-learned potential, ±0.8 kcal/mol)

reaction: reaction enthalpy (kcal/mol), Gibbs energy of reaction (kcal/mol)
CC(C)(C)CN=CCCc1ccccc1 + ClCl → CC(C)(C)CN=CCCc1ccccc1Cl + Cl: -29.0, -28.6
CC(C)(C)CN=CCCc1ccccc1 + ClCl → CC(C)(CCl)CN=CCCc1ccccc1 + Cl: -29.7, -28.7
NCc1cccc(C(=O)NCS)c1 + C → Cc1cccc(CN)c1 + O=CNCS: 9.7, 6.2
NCc1cccc(C(=O)NCS)c1 + ClCl → NCc1cc(C(=O)NCS)ccc1Cl + Cl: -29.1, -28.1
CC(=O)Oc1ccncc1CN + ClCl → CC(=O)Oc1cc(Cl)ncc1CN + Cl: -30.3, -29.7
CC(=O)Oc1ccncc1CN + O → CC(=O)O + NCc1cnccc1O: -8.3, -8.9
CS(=O)(=O)CC([SiH3])CO + ClCl → O=S(=O)(CCl)CC([SiH3])CO + Cl: -23.4, -22.7
CS(=O)(=O)CC([SiH3])CO → CS(=O)(=O)CC([SiH3])C=O + [H][H]: 16.7, 7.3
Cc1cccc(C(=O)CC(C)C)c1 + ClCl → Cc1cccc(C(=O)C(Cl)C(C)C)c1 + Cl: -27.5, -26.7
Cc1cccc(C(=O)CC(C)C)c1 + ClCl → Cc1ccc(Cl)c(C(=O)CC(C)C)c1 + Cl: -25.6, -25.0
CC(=O)OCCCCS(C)(=O)=O + O → CC(=O)O + CS(=O)(=O)CCCCO: 2.9, 1.9
CC(=O)OCCCCS(C)(=O)=O + ClCl → CC(=O)OCCCC(Cl)S(C)(=O)=O + Cl: -27.1, -26.1